**Bond dissociation enthalpies (computed, isolated molecules, 298.15 K, some bonds left out, machine-learned potential, ±2 kJ/mol)**

**CP(C)C(N)(O)CCCl**

bond: radicals formed; bond dissociation enthalpy (kJ/mol)
- C-P: methyl radical ([CH3]) + C[P]C(N)(O)CCCl; 315.1
- C-P: C[P]C + N[C](O)CCCl; 270.0
- C-N: CP(C)[C](O)CCCl + amino radical ([NH2]); 341.3
- C-O: CP(C)[C](N)CCCl + hydroxyl radical ([OH]); 367.8
- C-C: CP(C)[C](N)O + [CH2]CCl; 337.1
- C-C: [CH2]C(N)(O)P(C)C + [CH2]Cl; 360.8
- C-Cl: [CH2]CC(N)(O)P(C)C + chlorine atom ([Cl]); 351.3
- C-H: [CH2]P(C)C(N)(O)CCCl + hydrogen atom ([H]); 404.6
- N-H: CP(C)C([NH])(O)CCCl + hydrogen atom ([H]); 409.3
- C-H: CP(C)C(N)(O)[CH]CCl + hydrogen atom ([H]); 401.4
- C-H: CP(C)C(N)(O)C[CH]Cl + hydrogen atom ([H]); 404.7

**CP(C)CC(N)(O)c1ccc(C#N)cc1**

- C-P: methyl radical ([CH3]) + C[P]CC(N)(O)c1ccc(C#N)cc1; 319.0
- C-P: C[P]C + [CH2]C(N)(O)c1ccc(C#N)cc1; 315.5
- C-C: [CH2]P(C)C + N#Cc1ccc([C](N)O)cc1; 285.1
- C-N: CP(C)C[C](O)c1ccc(C#N)cc1 + amino radical ([NH2]); 311.4
- C-O: CP(C)C[C](N)c1ccc(C#N)cc1 + hydroxyl radical ([OH]); 341.2
- C-C: CP(C)C[C](N)O + N#Cc1cc[c]cc1; 416.0
- C-C: CP(C)CC(N)(O)c1cc[c]cc1 + [C]#N; 561.3
- C-H: [CH2]P(C)CC(N)(O)c1ccc(C#N)cc1 + hydrogen atom ([H]); 411.5
- C-H: CP(C)[CH]C(N)(O)c1ccc(C#N)cc1 + hydrogen atom ([H]); 410.0
- N-H: CP(C)CC([NH])(O)c1ccc(C#N)cc1 + hydrogen atom ([H]); 431.6
- O-H: CP(C)CC(N)([O])c1ccc(C#N)cc1 + hydrogen atom ([H]); 447.9
- C-H: CP(C)CC(N)(O)c1[c]cc(C#N)cc1 + hydrogen atom ([H]); 474.7
- C-H: CP(C)CC(N)(O)c1c[c]c(C#N)cc1 + hydrogen atom ([H]); 478.1

**CS(=O)(=O)C(N)(O)CC1CCC1**

- C-S: C[S](=O)=O + N[C](O)CC1CCC1; 288.5
- C-N: CS(=O)(=O)[C](O)CC1CCC1 + amino radical ([NH2]); 356.6
- C-O: CS(=O)(=O)[C](N)CC1CCC1 + hydroxyl radical ([OH]); 377.2
- C-C: CS(=O)(=O)[C](N)O + [CH2]C1CCC1; 342.9
- C-C: [CH2]C(N)(O)S(C)(=O)=O + [CH]1CCC1; 381.6
- C-H: [CH2]S(=O)(=O)C(N)(O)CC1CCC1 + hydrogen atom ([H]); 435.6
- N-H: CS(=O)(=O)C([NH])(O)CC1CCC1 + hydrogen atom ([H]); 430.5
- C-H: CS(=O)(=O)C(N)(O)[CH]C1CCC1 + hydrogen atom ([H]); 408.6
- C-H: CS(=O)(=O)C(N)(O)C[C]1CCC1 + hydrogen atom ([H]); 411.4
- C-H: CS(=O)(=O)C(N)(O)CC1[CH]CC1 + hydrogen atom ([H]); 420.7
- C-H: CS(=O)(=O)C(N)(O)CC1C[CH]C1 + hydrogen atom ([H]); 419.8

**CS(=O)(=O)C(N)(O)CCN**

- C-S: C[S](=O)=O + NCC[C](N)O; 282.8
- C-N: CS(=O)(=O)[C](O)CCN + amino radical ([NH2]); 363.4
- C-O: CS(=O)(=O)[C](N)CCN + hydroxyl radical ([OH]); 390.8
- C-C: CS(=O)(=O)[C](N)O + [CH2]CN; 361.2
- C-C: [CH2]C(N)(O)S(C)(=O)=O + [CH2]N; 361.3
- C-N: [CH2]CC(N)(O)S(C)(=O)=O + amino radical ([NH2]); 374.0
- C-H: [CH2]S(=O)(=O)C(N)(O)CCN + hydrogen atom ([H]); 434.7
- N-H: CS(=O)(=O)C([NH])(O)CCN + hydrogen atom ([H]); 427.2
- C-H: CS(=O)(=O)C(N)(O)[CH]CN + hydrogen atom ([H]); 409.9
- C-H: CS(=O)(=O)C(N)(O)C[CH]N + hydrogen atom ([H]); 395.8
- N-H: CS(=O)(=O)C(N)(O)CC[NH] + hydrogen atom ([H]); 421.7

**CS(=O)(=O)C(N)(O)CCl**

- C-N: CS(=O)(=O)[C](O)CCl + amino radical ([NH2]); 349.6
- C-O: CS(=O)(=O)[C](N)CCl + hydroxyl radical ([OH]); 363.2
- C-C: CS(=O)(=O)[C](N)O + [CH2]Cl; 329.7
- C-Cl: [CH2]C(N)(O)S(C)(=O)=O + chlorine atom ([Cl]); 345.2
- C-H: [CH2]S(=O)(=O)C(N)(O)CCl + hydrogen atom ([H]); 435.8
- N-H: CS(=O)(=O)C([NH])(O)CCl + hydrogen atom ([H]); 435.0
- C-H: CS(=O)(=O)C(N)(O)[CH]Cl + hydrogen atom ([H]); 406.5

**CS(=O)(=O)CC(N)(O)S(C)(=O)=O**

- C-S: methyl radical ([CH3]) + CS(=O)(=O)C(N)(O)C[S](=O)=O; 306.2
- C-S: C[S](=O)=O + [CH2]C(N)(O)S(C)(=O)=O; 301.9
- C-C: [CH2]S(C)(=O)=O + CS(=O)(=O)[C](N)O; 356.7
- C-N: CS(=O)(=O)C[C](O)S(C)(=O)=O + amino radical ([NH2]); 353.0
- C-O: CS(=O)(=O)C[C](N)S(C)(=O)=O + hydroxyl radical ([OH]); 359.8
- C-S: CS(=O)(=O)C[C](N)O + C[S](=O)=O; 265.1
- C-H: [CH2]S(=O)(=O)CC(N)(O)S(C)(=O)=O + hydrogen atom ([H]); 438.9
- C-H: CS(=O)(=O)[CH]C(N)(O)S(C)(=O)=O + hydrogen atom ([H]); 436.3
- N-H: CS(=O)(=O)CC([NH])(O)S(C)(=O)=O + hydrogen atom ([H]); 439.6
- C-H: [CH2]S(=O)(=O)C(N)(O)CS(C)(=O)=O + hydrogen atom ([H]); 436.1